Dumbbell cut from magnesium oxide, Mg21O21, heated, 1.5 ps at each temperature, computed

temperature (K)  bonds left from before heating  pieces  outcome
300              89%                             1       bends but holds
700              84%                             1       rearranges
1100             80%                             1       rearranges
1600             80%                             1       rearranges
2200             77%                             1       rearranges

---

Six-legged bug cut from zinc oxide, Zn11O11, heated, 1.5 ps at each temperature

| temperature (K) | bonds left from before heating | pieces | outcome |
| --- | --- | --- | --- |
| 300 | 100% | 1 | bends but holds |
| 700 | 93% | 1 | bends but holds |
| 1100 | 77% | 1 | rearranges |
| 1600 | 77% | 1 | rearranges |
| 2200 | 60% | 1 | loses its order |

---

Spider cut from silicon, H22Si17, heated, 1.5 ps at each temperature

temperature (K),bonds left from before heating,pieces,outcome
300,100%,1,holds its shape
700,100%,1,holds its shape
1100,100%,1,holds its shape
1600,100%,1,holds its shape
2200,100%,1,holds its shape

---

Windmill cut from table salt, Na17Cl17

Root-mean-square spreads of the atoms along three axes (Å): as cut 5.2 × 3.5 × 1.1, relaxed 3.2 × 2.4 × 2.0

Energy released: 10.6 eV, ±2%

As cut (Å):
Na (-8.23, -0.03, -2.79); Cl (-8.25, -0.00, -0.03); Cl (-5.51, 0.03, -2.74); Na (-5.50, 0.03, -0.02); Na (-2.74, -0.00, -2.78); Cl (-2.72, -0.00, 0.03); Cl (-2.76, -0.01, 5.49); Na (-2.72, -0.03, 8.27); Cl (-0.00, -2.71, -11.01); Na (0.02, -2.75, -8.27); Cl (0.00, -2.69, -5.49); Na (-0.01, -2.74, -2.78); Cl (0.00, -2.78, -0.03); Na (0.00, -0.05, -11.00); Cl (-0.01, 0.00, -8.25); Na (-0.01, -0.05, -5.50); Cl (0.02, -0.02, -2.73); Na (0.02, 0.01, -0.02); Cl (-0.02, 0.01, 2.76); Na (0.01, 0.00, 5.48); Cl (0.03, 0.01, 8.26); Cl (2.74, -2.73, -8.29); Na (2.74, -2.75, -5.51); Cl (2.78, -2.75, -2.75); Na (2.75, -2.77, 0.02); Cl (2.76, 0.03, -11.01); Na (2.71, 0.02, -8.25); Cl (2.75, 0.04, -5.51); Na (2.79, 0.01, -2.74); Cl (2.74, -0.01, 0.03); Na (2.76, 0.00, 2.74); Na (5.51, -0.02, -0.02); Cl (5.48, -0.02, 2.75); Na (8.22, -0.03, 2.76)

Relaxed (Å):
Na -4.07 0.43 -4.72
Cl -5.71 -0.14 -2.77
Cl -3.06 2.51 -3.39
Na -4.61 -1.00 -0.57
Na -1.77 1.02 -1.55
Cl -2.06 -1.52 -0.23
Cl -4.12 1.38 0.42
Na -5.11 2.26 -1.82
Cl -2.26 0.25 -6.51
Na -0.55 -1.60 -5.75
Cl 0.05 -3.83 -4.23
Na 1.01 -5.67 -2.68
Cl 0.49 -4.73 -0.30
Na -0.87 2.00 -4.97
Cl -0.25 -0.18 -3.40
Na -0.11 -2.39 -1.94
Cl 1.86 -1.49 -0.27
Na -0.07 -2.57 1.32
Cl -0.02 -0.56 2.99
Na -1.86 0.74 1.70
Cl -0.25 2.24 0.18
Cl 1.92 -1.21 -6.46
Na 2.62 -2.97 -4.69
Cl 3.52 -4.91 -2.95
Na 3.08 -3.87 -0.40
Cl 1.47 2.92 -4.12
Na 2.35 0.47 -4.47
Cl 4.29 -1.16 -3.48
Na 5.61 -3.28 -2.65
Cl 5.49 -2.84 -0.14
Na 1.65 0.71 1.31
Na 4.34 -0.52 -0.84
Cl 3.62 1.86 -0.04
Na 1.72 2.90 -1.51